# Bond dissociation enthalpies, calculated (isolated molecules, 298.15 K, ±0.5 kcal/mol)

## CC(Cl)CCCl

bond	radicals formed	bond dissociation enthalpy (kcal/mol)
C-C	[CH3] + Cl[CH]CCCl	89.6
C-Cl	C[CH]CCCl + [Cl]	86.1
C-C	C[CH]Cl + [CH2]CCl	88.3
C-C	[CH2]C(C)Cl + [CH2]Cl	89.0
C-Cl	[CH2]CC(C)Cl + [Cl]	85.4
C-H	[CH2]C(Cl)CCCl + [H]	101.8
C-H	C[C](Cl)CCCl + [H]	97.2
C-H	CC(Cl)[CH]CCl + [H]	99.0
C-H	CC(Cl)C[CH]Cl + [H]	98.1

## C=CC(C)CCNC(C)=O

bond	radicals formed	bond dissociation enthalpy (kcal/mol)
C-C	[CH]=C + C[CH]CCNC(C)=O	99.7
C-C	C=C[CH]CCNC(C)=O + [CH3]	74.6
C-C	C=C[CH]C + [CH2]CNC(C)=O	75.0
C-C	[CH2]C(C)C=C + [CH2]NC(C)=O	84.4
C-N	[CH2]CC(C)C=C + CC([NH])=O	96.3
C-N	C=CC(C)CC[NH] + C[C]=O	96.4
C-C	C=CC(C)CCN[C]=O + [CH3]	88.1
C-H	[CH]=CC(C)CCNC(C)=O + [H]	110.7
C-H	C=[C]C(C)CCNC(C)=O + [H]	107.8
C-H	C=C[C](C)CCNC(C)=O + [H]	83.1
C-H	[CH2]C(C=C)CCNC(C)=O + [H]	102.0
C-H	C=CC(C)[CH]CNC(C)=O + [H]	100.1
C-H	C=CC(C)C[CH]NC(C)=O + [H]	94.2
N-H	C=CC(C)CC[N]C(C)=O + [H]	107.1
C-H	[CH2]C(=O)NCCC(C)C=C + [H]	98.4

## Cc1ccc2ccc(CN)nc2c1

bond	radicals formed	bond dissociation enthalpy (kcal/mol)
C-C	[CH3] + NCc1ccc2cc[c]cc2n1	103.7
C-C	Cc1ccc2cc[c]nc2c1 + [CH2]N	91.5
C-N	[CH2]c1ccc2ccc(C)cc2n1 + [NH2]	74.7
C-H	[CH2]c1ccc2ccc(CN)nc2c1 + [H]	89.1
C-H	Cc1[c]cc2ccc(CN)nc2c1 + [H]	112.8
C-H	Cc1c[c]c2ccc(CN)nc2c1 + [H]	112.7
C-H	Cc1ccc2[c]cc(CN)nc2c1 + [H]	112.1
C-H	Cc1ccc2c[c]c(CN)nc2c1 + [H]	112.8
C-H	Cc1ccc2ccc([CH]N)nc2c1 + [H]	75.4
N-H	Cc1ccc2ccc(C[NH])nc2c1 + [H]	99.7
C-H	Cc1[c]c2nc(CN)ccc2cc1 + [H]	114.7